Conformers (calculated, gas phase, atoms numbered as in the SMILES, hydrogens last, ±0.1 kcal/mol)

CC(C)C1CCN(CN)CC1

| conformer | shape | relative energy (kcal/mol) |
| --- | --- | --- |
| 1 | C1-C2-C4-C5 -178°; C6-N7-C8-N9 -168°; N7-C8-N9-H26 49°; C2 on C4 equatorial; C8 on N7 equatorial | 0.00 |
| 2 | C1-C2-C4-C5 -69°; C6-N7-C8-N9 167°; N7-C8-N9-H26 70°; C2 on C4 equatorial; C8 on N7 equatorial | 0.32 |
| 3 | C1-C2-C4-C5 180°; C6-N7-C8-N9 169°; N7-C8-N9-H26 -69°; C2 on C4 equatorial; C8 on N7 equatorial | 0.59 |
| 4 | C1-C2-C4-C5 67°; C6-N7-C8-N9 68°; N7-C8-N9-H26 -173°; C2 on C4 equatorial; C8 on N7 equatorial | 0.93 |
| 5 | C1-C2-C4-C5 -180°; C6-N7-C8-N9 64°; N7-C8-N9-H26 -86°; C2 on C4 equatorial; C8 on N7 equatorial | 1.38 |

CC(C)C1CCN(N(C)C)CC1

| conformer | shape | relative energy (kcal/mol) |
| --- | --- | --- |
| 1 | C1-C2-C4-C5 -179°; C6-N7-N8-C9 82°; C2 on C4 equatorial; N8 on N7 equatorial | 0.00 |
| 2 | C1-C2-C4-C5 -179°; C6-N7-N8-C9 -161°; C2 on C4 equatorial; N8 on N7 equatorial | 3.77 |
| 3 | C1-C2-C4-C5 67°; C6-N7-N8-C9 -162°; C2 on C4 equatorial; N8 on N7 equatorial | 4.22 |
| 4 | C1-C2-C4-C5 58°; C6-N7-N8-C9 84° | 5.70 |

CC(C)C1CCN(N)CC1

| conformer | shape | relative energy (kcal/mol) |
| --- | --- | --- |
| 1 | C1-C2-C4-C5 179°; C6-N7-N8-H23 -164°; C2 on C4 equatorial; N8 on N7 equatorial | 0.00 |
| 2 | C1-C2-C4-C5 -180°; C6-N7-N8-H23 -67°; C2 on C4 equatorial; N8 on N7 equatorial | 2.24 |
| 3 | C1-C2-C4-C5 -57°; C6-N7-N8-H23 155°; C2 on C4 equatorial; N8 on N7 axial | 2.73 |
| 4 | C1-C2-C4-C5 58°; C6-N7-N8-H23 154°; C2 on C4 equatorial; N8 on N7 axial | 2.97 |
| 5 | C1-C2-C4-C5 59°; C6-N7-N8-H23 67°; C2 on C4 equatorial; N8 on N7 axial | 5.20 |

CC(C)C1CCN(S)CC1

| conformer | shape | relative energy (kcal/mol) |
| --- | --- | --- |
| 1 | C1-C2-C4-C5 -57°; C6-N7-S8-H23 64°; C2 on C4 equatorial; S8 on N7 equatorial | 0.00 |
| 2 | C1-C2-C4-C5 -57°; C6-N7-S8-H23 -66°; C2 on C4 equatorial; S8 on N7 axial | 1.84 |
| 3 | C1-C2-C4-C5 -180°; C6-N7-S8-H23 -65°; C2 on C4 axial; S8 on N7 equatorial | 1.93 |
| 4 | C1-C2-C4-C5 59°; C6-N7-S8-H23 -67°; C2 on C4 equatorial; S8 on N7 axial | 2.02 |
| 5 | C1-C2-C4-C5 178°; C6-N7-S8-H23 -119°; C2 on C4 equatorial; S8 on N7 equatorial | 2.68 |

CC(C)C1CCN(c2ccccc2)CC1

| conformer | shape | relative energy (kcal/mol) |
| --- | --- | --- |
| 1 | C1-C2-C4-C5 -57°; C6-N7-C8-C9 8° | 0.00 |
| 2 | C1-C2-C4-C5 -54°; C6-N7-C8-C9 57° | 0.33 |
| 3 | C1-C2-C4-C5 179°; C6-N7-C8-C9 -142° | 3.38 |

CC(C)C1CCNCC1

| conformer | shape | relative energy (kcal/mol) |
| --- | --- | --- |
| 1 | C1-C2-C4-C5 -57°; C2 on C4 equatorial | 0.00 |
| 2 | C1-C2-C4-C5 -66°; C2 on C4 equatorial | 0.28 |
| 3 | C1-C2-C4-C5 -180°; C2 on C4 equatorial | 0.72 |
| 4 | C1-C2-C4-C5 -66°; C2 on C4 equatorial | 0.93 |
| 5 | C1-C2-C4-C5 180°; C2 on C4 axial | 2.74 |